Computed positions (Å), molecules relaxed and distorted. Atoms in the order of the SMILES, hydrogens last

## C[S@](=O)Cc1cccc(-c2ccc(C#N)cc2)c1

2.87 eV higher:
atom x y z
C1 0.68 3.91 -1.17
S2 1.27 3.68 0.50
O3 2.16 2.49 0.47
C4 -0.31 3.15 1.25
C5 -0.90 1.95 0.58
C6 -2.04 2.07 -0.22
C7 -2.54 0.96 -0.89
C8 -1.89 -0.27 -0.79
C9 -0.75 -0.40 0.00
C10 -0.02 -1.68 0.09
C11 1.37 -1.70 0.14
C12 2.07 -2.90 0.21
C13 1.36 -4.10 0.24
C14 2.08 -5.35 0.33
N15 2.65 -6.35 0.40
C16 -0.03 -4.10 0.19
C17 -0.39 -2.90 0.12
C18 -0.27 0.72 0.69
H19 1.55 4.22 -1.75
H20 -0.08 4.70 -1.19
H21 0.29 2.97 -1.55
H22 -0.97 4.01 1.23
H23 -0.04 2.94 2.29
H24 -2.54 3.02 -0.31
H25 -3.43 1.05 -1.50
H26 -2.27 -1.12 -1.34
H27 1.92 -0.77 0.10
H28 3.15 -2.91 0.25
H29 -0.57 -5.04 0.23
H30 -1.80 -2.90 0.10
H31 0.61 0.63 1.31

Relaxed:
atom x y z
C1 0.68 3.91 -1.17
S2 1.27 3.68 0.50
O3 2.16 2.49 0.47
C4 -0.31 3.15 1.25
C5 -0.90 1.95 0.58
C6 -2.04 2.07 -0.22
C7 -2.54 0.96 -0.89
C8 -1.89 -0.27 -0.79
C9 -0.75 -0.40 0.00
C10 -0.02 -1.68 0.09
C11 1.37 -1.70 0.14
C12 2.07 -2.90 0.21
C13 1.36 -4.10 0.24
C14 2.08 -5.35 0.33
N15 2.65 -6.35 0.40
C16 -0.03 -4.10 0.19
C17 -0.71 -2.90 0.12
C18 -0.27 0.72 0.69
H19 1.55 4.22 -1.75
H20 -0.08 4.70 -1.19
H21 0.29 2.97 -1.55
H22 -0.97 4.01 1.23
H23 -0.04 2.94 2.29
H24 -2.54 3.02 -0.31
H25 -3.43 1.05 -1.50
H26 -2.27 -1.12 -1.34
H27 1.92 -0.77 0.10
H28 3.15 -2.91 0.25
H29 -0.57 -5.04 0.23
H30 -1.80 -2.90 0.10
H31 0.61 0.63 1.31

## NC(=O)C(=O)C(=O)C(F)F

Relaxed:
atom x y z
N1 -0.90 -2.15 0.81
C2 -0.05 -1.21 0.37
O3 1.13 -1.11 0.62
C4 -0.69 -0.19 -0.57
O5 -1.83 -0.26 -0.94
C6 0.26 0.92 -1.05
O7 0.42 1.13 -2.22
C8 0.95 1.75 0.03
F9 0.12 1.79 1.11
F10 1.13 3.01 -0.41
H11 -1.85 -2.13 0.50
H12 -0.56 -2.88 1.41
H13 1.90 1.32 0.34

5.94 eV higher:
atom x y z
N1 -0.87 -2.03 0.72
C2 -0.16 -1.20 0.36
O3 0.97 -1.06 0.56
C4 -0.72 -0.22 -0.50
O5 -1.93 -0.23 -0.99
C6 0.37 1.04 -1.07
O7 0.57 1.28 -2.07
C8 0.87 1.86 -0.06
F9 0.06 1.71 1.16
F10 1.03 3.05 -0.55
H11 -1.88 -2.11 0.47
H12 -0.50 -2.81 1.30
H13 2.10 1.16 0.11